# Isomers (calculated, gas phase, 298.15 K)

## C10H20N2 (±0.2 kcal/mol)

| isomer | ΔH relative to the lowest isomer listed (kcal/mol) |
| --- | --- |
| C1CNC[C@@H]2CCNCC[C@H]2C1 | 0.0 |
| C1CNC[C@@H]2CCNCC[C@@H]2C1 | 1.2 |

## C8H11NS (±0.5 kcal/mol)

| isomer | ΔH relative to the lowest isomer listed (kcal/mol) |
| --- | --- |
| N#CC[C@@H]1CCC=C[C@@H]1S | 0.0 |
| N[C@@H]1CC[C@H]1c1cccs1 | 10.2 |
| C=C[C@@H](CC)S/C=C\C#N | 21.4 |
| CC[N@@]1C[C@@H]1c1cccs1 | 22.6 |
| C=C[C@@H](CC#N)S/C=C\C | 23.3 |
| CS/C(=C\CC#N)C1CC1 | 28.9 |
| C=C[C@@H](SC#N)C1CCC1 | 31.4 |
| C=C[C@@H](N)S/C=C\C#CC | 53.8 |

## C17H25N3O2S (±0.3 kcal/mol)

| isomer | ΔH relative to the lowest isomer listed (kcal/mol) |
| --- | --- |
| N[C@@H](c1ccccc1)S(=O)(=O)N[C@H]1C[C@@H]2C[C@@H]3CC[C@@H]3C[C@@H]2N1 | 0.0 |
| N[C@@H](c1ccccc1)S(=O)(=O)N[C@@H]1C[C@@H]2C[C@@H]3CC[C@@H]3C[C@@H]2N1 | 1.1 |
| N[C@@H](c1ccccc1)S(=O)(=O)N[C@@H]1C[C@@H]2C[C@@H]3CC[C@@H]3C[C@H]2N1 | 1.6 |
| N[C@@H](c1ccccc1)S(=O)(=O)N[C@@H]1C[C@@H]2C[C@H]3CC[C@@H]3C[C@@H]2N1 | 6.8 |

## C5H7N3OS (±0.5 kcal/mol)

| isomer | ΔH relative to the lowest isomer listed (kcal/mol) |
| --- | --- |
| CSc1cc(C(N)=O)[nH]n1 | 0.0 |
| CSc1cc(C(N)=O)n[nH]1 | 0.1 |
| NNCC(=O)c1cncs1 | 32.1 |
| N#CCNC(=S)N[C@@H]1CO1 | 37.7 |
| ON[C@@H]1Cc2nnsc2C1 | 62.5 |

## C11H15NO2 (±0.2 kcal/mol)

| isomer | ΔH relative to the lowest isomer listed (kcal/mol) |
| --- | --- |
| C#CN1[C@@H](C(C)=O)CCC[C@H]1C(C)=O | 0.0 |
| C#CN1[C@@H](C(C)=O)CCC[C@@H]1C(C)=O | 0.4 |

## C13H24N2O3 (±0.8 kcal/mol)

| isomer | ΔH relative to the lowest isomer listed (kcal/mol) |
| --- | --- |
| CO[C@@H]1CCN[C@@]1(O)O[C@@H]1CCC[C@@H]2CCN[C@@H]21 | 0.0 |
| CCO[C@@]1(/N=N/C2CCCCC2)CCC[C@H](O)O1 | 10.1 |
| CN[C@@H]1CC[C@@H](OC)[C@H](OC(=O)[C@@H]2CN2)C[C@H]1C | 21.4 |

## C8H10O2S (±0.5 kcal/mol)

| isomer | ΔH relative to the lowest isomer listed (kcal/mol) |
| --- | --- |
| O=C(O)CCCc1cccs1 | 0.0 |
| CCc1cscc1C(=O)OC | 8.4 |
| CCc1ccc(C(=O)OC)s1 | 8.4 |
| OCSCOc1ccccc1 | 28.3 |
| COC/C(O)=C/c1cccs1 | 38.1 |
| CC#CCSC(=O)CC(C)=O | 48.8 |
| CC#C/C=C\C(=O)C[S@@](C)=O | 77.6 |
| C#C/C=C\O[C@@H](C=C)[S@@](C)=O | 106.1 |

## C14H15NO (±0.3 kcal/mol)

| isomer | ΔH relative to the lowest isomer listed (kcal/mol) |
| --- | --- |
| N#CC[C@@H]1CC[C@H](Cc2ccccc2)C1=O | 0.0 |
| N#CC[C@@H]1CC[C@@H](Cc2ccccc2)C1=O | 0.3 |